Dissociation curves, calculated (isolated molecules, molecules kept rigid in the shapes that they have in contact, zero with the same shapes far apart, ±0.004 eV)

C=CC/C=N/N and C#C (acetylene), C···C:

| distance (Å) | energy (eV) |
| --- | --- |
| 2.94 | -0.084 |
| 3.14 | -0.152 |
| 3.34 | -0.169 |
| 3.54 | -0.160 |
| 3.74 | -0.142 |
| 4.04 | -0.110 |
| 4.34 | -0.083 |
| 4.84 | -0.050 |
| 5.34 | -0.030 |
| 6.34 | -0.012 |
| 7.34 | -0.005 |
| 9.34 | -0.001 |

C[C@@H](Cl)N=O and c1ccncc1 (pyridine), C···N:

| distance (Å) | energy (eV) |
| --- | --- |
| 2.93 | -0.092 |
| 3.13 | -0.182 |
| 3.33 | -0.202 |
| 3.53 | -0.192 |
| 3.73 | -0.170 |
| 4.03 | -0.134 |
| 4.33 | -0.103 |
| 4.83 | -0.067 |
| 5.33 | -0.045 |
| 6.33 | -0.022 |
| 7.33 | -0.013 |
| 9.33 | -0.006 |

N#C[C@@H](O)CN and CF (fluoromethane), N···C:

| distance (Å) | energy (eV) |
| --- | --- |
| 2.97 | -0.148 |
| 3.17 | -0.219 |
| 3.37 | -0.236 |
| 3.57 | -0.226 |
| 3.77 | -0.204 |
| 4.07 | -0.166 |
| 4.37 | -0.132 |
| 4.87 | -0.089 |
| 5.37 | -0.062 |
| 6.37 | -0.033 |
| 7.37 | -0.020 |
| 9.37 | -0.009 |